Geometry, computed (gas phase, Å, at the energy minimum):

33
C11H13ClN4O4
Cl 1.09 2.02 2.15
H 2.33 3.25 -1.00
H 0.62 -3.97 3.08
H -2.76 0.81 -3.39
H -2.28 0.11 -1.13
H -0.15 -2.43 -2.40
C 0.62 -0.93 -1.60
O 1.35 -2.12 0.90
C 1.93 1.78 0.50
O -0.29 -0.60 0.64
H -3.05 -2.54 3.99
C -0.42 1.24 -0.84
H -1.24 1.84 -3.44
N -1.80 -1.81 2.57
C -0.58 -2.26 2.25
H 1.00 3.67 0.08
O -0.30 -1.91 -1.59
H 0.99 1.85 -2.34
H 2.31 -0.24 0.39
C 0.26 -1.67 1.20
N -2.16 -2.63 3.53
C 1.45 2.86 -0.48
H -0.79 1.64 0.11
O 1.43 -0.79 -2.48
C 0.46 2.29 -1.50
C -0.27 -3.36 3.06
H 2.97 1.91 0.76
N -1.29 -3.58 3.88
N 1.75 0.49 -0.03
H -0.16 3.10 -1.89
C -1.61 0.79 -1.64
C 0.47 0.04 -0.43
C -1.88 1.17 -2.89
SMILES: C=C[C@@H]1CC[C@@H](Cl)N[C@]1(OC(=O)c1cn[nH]n1)C(=O)O

44
C17H24FNO
C -2.39 -1.34 -0.67
H 0.75 3.73 3.42
H -2.62 0.54 -1.70
C -0.47 -1.47 -2.46
H -0.21 -2.10 -3.31
F -0.60 2.27 -2.31
H 3.68 3.02 2.87
H -2.58 -5.34 -2.46
C 0.93 0.41 0.95
C -0.80 0.62 -0.60
H 0.62 2.61 0.72
H 1.13 -2.25 2.21
C 1.78 3.60 3.73
H 2.17 -2.22 0.80
H -2.28 2.23 -0.06
C 2.64 3.15 2.56
H 3.47 0.54 3.04
H -1.17 -3.86 -1.16
C -0.32 -0.01 -2.94
H -3.34 -3.89 -3.32
C -0.09 1.05 -1.85
C -1.87 -1.95 -1.99
C -1.86 -3.45 -1.88
C -2.63 -4.27 -2.59
C 2.03 -1.79 1.79
H -1.22 0.29 -3.48
H 2.15 4.54 4.13
C -2.19 0.14 -0.79
C 2.64 0.65 2.35
C 1.89 -0.31 1.72
C 1.13 1.76 1.13
H -1.83 -1.74 0.17
N 2.20 1.89 1.99
O 0.02 -0.24 0.16
H 0.97 1.21 -1.65
H 2.88 -2.07 2.41
H 1.81 2.85 4.53
H 2.63 3.90 1.77
H 0.50 0.04 -3.66
H -3.44 -1.62 -0.53
C -1.91 1.25 0.20
H -1.85 1.03 1.26
H -2.59 -1.68 -2.78
H 0.26 -1.69 -1.68
SMILES: C=C[C@@H]1CC[C@@H](F)[C@@]2(Oc3cn(CC)cc3C)C[C@@H]2C1

44
C17H24FNO
C 2.80 2.05 1.07
C -3.52 1.16 -0.55
C -1.62 -0.25 0.48
H 0.72 -1.59 -1.76
H -2.39 -0.09 -3.58
C 1.39 -1.39 1.13
C -2.43 1.03 0.52
H -4.04 1.24 -2.60
H -4.11 2.05 -0.32
H -1.71 1.85 0.45
C -2.36 -0.04 -2.48
H -1.92 2.43 -3.42
H 3.63 2.35 1.71
C -0.92 -0.10 -2.04
H 2.02 -3.34 2.84
C 3.82 -3.52 1.67
H -2.91 1.11 1.49
H -1.12 -0.40 1.43
H 3.32 -3.75 0.73
H 3.95 -0.19 2.74
H 3.40 -2.51 3.53
C 2.90 -2.75 2.60
H -0.97 -2.24 -1.45
C 3.09 -0.30 2.10
C -0.32 -1.39 -1.53
H 4.71 -2.93 1.44
C -2.17 3.57 -1.69
C -0.57 -0.24 -0.60
O 0.54 0.53 -0.20
H 4.14 -4.45 2.13
H 3.09 2.24 0.04
H -0.23 0.55 -2.58
N 2.44 -1.50 2.02
C 1.39 -0.09 0.67
F -2.47 -1.34 0.31
C -2.34 2.46 -2.42
C 2.47 0.61 1.28
H 0.75 -2.22 0.92
H 1.95 2.69 1.30
H -4.20 0.32 -0.44
C -3.10 1.22 -2.02
H -2.89 -0.91 -2.11
H -1.63 4.41 -2.09
H -2.57 3.67 -0.69
SMILES: C=C[C@@H]1CC[C@@H](F)[C@@]2(Oc3cn(CC)cc3C)C[C@H]2C1

44
C17H24FNO
H 0.13 0.73 -2.68
C -1.09 1.85 -1.32
H 1.81 2.91 -0.38
C 0.59 0.41 -0.12
C -0.43 1.51 0.01
H 3.09 2.46 -1.45
C 2.05 2.26 -1.21
N -0.73 -2.82 2.26
H 2.26 -0.53 0.97
C 1.85 0.43 0.70
H -0.56 -2.49 4.29
H -1.89 1.13 -1.48
H -2.96 -2.96 4.83
C -0.46 -1.57 1.74
H -3.27 -3.30 3.12
H -0.46 -0.69 2.36
H -2.83 -1.67 3.62
H 1.98 4.89 -0.94
C -0.13 1.78 -2.51
H -0.91 -4.78 1.45
C -0.71 -3.74 1.25
H 0.76 -3.47 -1.70
C -1.19 -3.07 3.61
H 1.73 2.34 -3.32
H 0.06 2.39 0.43
O 0.09 -0.82 -0.56
C 1.88 0.83 -0.76
C 0.86 4.07 -2.54
H 1.95 1.21 1.44
F -1.42 1.15 0.92
C -2.65 -2.73 3.81
C -0.22 -3.71 -1.29
H -1.54 2.84 -1.24
C -0.25 -1.74 0.40
H 0.20 4.33 -3.37
H -0.67 2.10 -3.40
H -0.31 -4.79 -1.24
C 1.16 2.60 -2.42
H -0.97 -3.34 -1.99
H -1.00 -4.12 3.82
C 1.31 5.06 -1.77
C -0.40 -3.11 0.07
H 2.28 0.07 -1.42
H 1.03 6.09 -1.97
SMILES: C=C[C@@H]1CC[C@@H](F)[C@]2(Oc3cn(CC)cc3C)C[C@@H]2C1

20
C7H11FO
H 1.81 -1.70 -1.38
H 1.93 -0.60 0.92
F 0.27 -0.10 -2.63
C 1.21 -0.29 0.17
H 0.82 1.04 2.62
H -0.50 -0.71 1.40
H 1.62 0.57 -0.37
C -1.39 -0.50 -1.00
C -0.20 -1.06 -1.75
C 0.14 1.27 1.80
O -1.03 0.55 -0.13
C 0.92 -1.43 -0.80
C -0.40 2.48 1.70
H -2.11 -0.09 -1.70
H -1.08 2.72 0.89
H -0.17 3.25 2.42
C -0.09 0.15 0.85
H -0.52 -1.92 -2.34
H -1.86 -1.32 -0.44
H 0.62 -2.32 -0.25
SMILES: C=C[C@@H]1CC[C@H](F)CO1